Calculated acidities (gas phase, 298.15 K, machine-learned potential, ±1.9 kJ/mol)

**ONC1OCCCS1**

ion formed,atom,deprotonation enthalpy (kJ/mol)
[O-]NC1OCCCS1,O,1546.4

**ONC1SCCCC1Oc1cc[nH]c1**

ion formed,atom,deprotonation enthalpy (kJ/mol)
ONC1SCCCC1Oc1cc[n-]c1,N,1471.0
[O-]NC1SCCCC1Oc1cc[nH]c1,O,1532.6

**ONCCC1CC1**

ion formed,atom,deprotonation enthalpy (kJ/mol)
[O-]NCCC1CC1,O,1577.3
O[N-]CCC1CC1,N,1623.8